**Bond strengths, calculated (isolated molecules, 298.15 K, from a machine-learned potential, ±0.5 kcal/mol)**

FC(F)(F)c1ccc(CBc2ccco2)cc1:

| bond | radicals formed | bond dissociation enthalpy (kcal/mol) |
| --- | --- | --- |
| C-H | FC(F)(F)c1ccc([CH]Bc2ccco2)cc1 + hydrogen atom, [H] | 82.4 |
| C-B | [CH2]c1ccc(C(F)(F)F)cc1 + [BH]c1ccco1 | 92.6 |
| C-C | FC(F)(F)c1cc[c]cc1 + [CH2]Bc1ccco1 | 95.7 |
| B-H | FC(F)(F)c1ccc(C[B]c2ccco2)cc1 + hydrogen atom, [H] | 105.8 |
| C-C | F[C](F)F + B(Cc1cc[c]cc1)c1ccco1 | 111.4 |
| C-H | FC(F)(F)c1c[c]c(CBc2ccco2)cc1 + hydrogen atom, [H] | 113.3 |
| C-H | FC(F)(F)c1[c]cc(CBc2ccco2)cc1 + hydrogen atom, [H] | 113.9 |
| C-H | FC(F)(F)c1ccc(CBc2cc[c]o2)cc1 + hydrogen atom, [H] | 118.6 |
| C-F | fluorine atom, [F] + F[C](F)c1ccc(CBc2ccco2)cc1 | 119.2 |
| C-H | FC(F)(F)c1ccc(CBc2[c]cco2)cc1 + hydrogen atom, [H] | 119.5 |
| C-H | FC(F)(F)c1ccc(CBc2c[c]co2)cc1 + hydrogen atom, [H] | 120.1 |
| C-B | [BH]Cc1ccc(C(F)(F)F)cc1 + [c]1ccco1 | 133.6 |

COc1cccc2cc(O)[nH]c12:

| bond | radicals formed | bond dissociation enthalpy (kcal/mol) |
| --- | --- | --- |
| C-O | methyl radical, [CH3] + [O]c1cccc2cc(O)[nH]c12 | 58.2 |
| O-H | COc1cccc2cc([O])[nH]c12 + hydrogen atom, [H] | 70.0 |
| N-H | COc1cccc2c1[N]C(O)=C2 + hydrogen atom, [H] | 85.7 |
| C-H | [CH2]Oc1cccc2cc(O)[nH]c12 + hydrogen atom, [H] | 97.7 |
| C-O | methoxy radical, C[O] + Oc1cc2ccc[c]c2[nH]1 | 102.6 |
| C-H | COc1c[c]cc2cc(O)[nH]c12 + hydrogen atom, [H] | 112.7 |
| C-H | COc1[c]ccc2cc(O)[nH]c12 + hydrogen atom, [H] | 113.4 |
| C-H | COc1cc[c]c2cc(O)[nH]c12 + hydrogen atom, [H] | 114.0 |
| C-O | COc1cccc2c[c][nH]c12 + hydroxyl radical, [OH] | 117.0 |
| C-H | COc1cccc2[c]c(O)[nH]c12 + hydrogen atom, [H] | 120.7 |

O=[N+]([O-])c1c[nH]cn1:

| bond | radicals formed | bond dissociation enthalpy (kcal/mol) |
| --- | --- | --- |
| C-N | O=[N+][O-] + [c]1c[nH]cn1 | 75.8 |
| N-H | O=[N+]([O-])C1=C[N]C=N1 + hydrogen atom, [H] | 100.8 |
| C-H | O=[N+]([O-])c1c[nH][c]n1 + hydrogen atom, [H] | 118.1 |
| C-H | O=[N+]([O-])c1[c][nH]cn1 + hydrogen atom, [H] | 122.9 |

CC(C)c1cnc([N+](=O)[O-])nc1:

| bond | radicals formed | bond dissociation enthalpy (kcal/mol) |
| --- | --- | --- |
| C-N | CC(C)c1cn[c]nc1 + O=[N+][O-] | 64.3 |
| C-C | methyl radical, [CH3] + C[CH]c1cnc([N+](=O)[O-])nc1 | 76.6 |
| C-H | C[C](C)c1cnc([N+](=O)[O-])nc1 + hydrogen atom, [H] | 86.0 |
| C-H | [CH2]C(C)c1cnc([N+](=O)[O-])nc1 + hydrogen atom, [H] | 101.4 |
| C-C | isopropyl radical, C[CH]C + O=[N+]([O-])c1nc[c]cn1 | 105.0 |
| C-H | CC(C)c1[c]nc([N+](=O)[O-])nc1 + hydrogen atom, [H] | 108.1 |

CN(C)C1CCN(C=O)CC1:

| bond | radicals formed | bond dissociation enthalpy (kcal/mol) |
| --- | --- | --- |
| C-N | methyl radical, [CH3] + C[N]C1CCN(C=O)CC1 | 77.0 |
| C-N | C[N]C + O=CN1CC[CH]CC1 | 77.6 |
| C-H | [CH2]N(C)C1CCN(C=O)CC1 + hydrogen atom, [H] | 91.6 |
| C-H | CN(C)[C]1CCN(C=O)CC1 + hydrogen atom, [H] | 91.8 |
| C-H | CN(C)C1C[CH]N(C=O)CC1 + hydrogen atom, [H] | 93.2 |
| C-H | CN(C)C1CCN([C]=O)CC1 + hydrogen atom, [H] | 94.2 |
| C-N | CN(C)C1CC[N]CC1 + formyl radical, [CH]=O | 94.9 |
| C-H | CN(C)C1[CH]CN(C=O)CC1 + hydrogen atom, [H] | 100.2 |

COC(=O)c1c[nH]c(C(N)=O)n1:

| bond | radicals formed | bond dissociation enthalpy (kcal/mol) |
| --- | --- | --- |
| C-O | methyl radical, [CH3] + NC(=O)c1nc(C([O])=O)c[nH]1 | 88.1 |
| C-H | [CH2]OC(=O)c1c[nH]c(C(N)=O)n1 + hydrogen atom, [H] | 99.1 |
| C-O | methoxy radical, C[O] + NC(=O)c1nc([C]=O)c[nH]1 | 100.5 |
| N-H | COC(=O)C1=C[N]C(C(N)=O)=N1 + hydrogen atom, [H] | 105.4 |
| C-N | COC(=O)c1c[nH]c([C]=O)n1 + amino radical, [NH2] | 106.4 |
| C-C | COC(=O)c1c[nH][c]n1 + N[C]=O | 111.7 |
| C-C | CO[C]=O + NC(=O)c1n[c]c[nH]1 | 112.2 |
| N-H | COC(=O)c1c[nH]c(C([NH])=O)n1 + hydrogen atom, [H] | 116.6 |
| C-H | COC(=O)c1[c][nH]c(C(N)=O)n1 + hydrogen atom, [H] | 122.1 |

COC(=N)CNC(C)=O:

| bond | radicals formed | bond dissociation enthalpy (kcal/mol) |
| --- | --- | --- |
| C-O | methyl radical, [CH3] + CC(=O)NCC(=N)[O] | 78.6 |
| C-H | COC(=N)[CH]NC(C)=O + hydrogen atom, [H] | 86.4 |
| C-C | CO[C]=N + [CH2]NC(C)=O | 87.8 |
| C-C | COC(=N)CN[C]=O + methyl radical, [CH3] | 88.9 |
| C-N | [CH2]C(=N)OC + CC([NH])=O | 89.3 |
| C-N | COC(=N)C[NH] + acetyl radical, C[C]=O | 95.1 |
| C-O | methoxy radical, C[O] + CC(=O)NC[C]=N | 98.3 |
| C-H | [CH2]C(=O)NCC(=N)OC + hydrogen atom, [H] | 98.5 |
| C-H | [CH2]OC(=N)CNC(C)=O + hydrogen atom, [H] | 99.5 |
| N-H | COC(=[N])CNC(C)=O + hydrogen atom, [H] | 99.6 |
| N-H | COC(=N)C[N]C(C)=O + hydrogen atom, [H] | 107.0 |